**Enthalpies of isomers of C6H14ClN (calculated, gas phase, 298.15 K, ±1.5 kJ/mol)**

{"isomer": "CC(C)(C)[C@H](Cl)CN", "delta_h_relative_to_the_lowest_isomer_listed_kj_per_mol": 0}
{"isomer": "CC(C)C[C@H](Cl)CN", "delta_h_relative_to_the_lowest_isomer_listed_kj_per_mol": 2}
{"isomer": "CC(C)C[C@H](N)CCl", "delta_h_relative_to_the_lowest_isomer_listed_kj_per_mol": 4}
{"isomer": "CC(C)[C@H](CN)CCl", "delta_h_relative_to_the_lowest_isomer_listed_kj_per_mol": 16}
{"isomer": "CCC[C@H](CN)CCl", "delta_h_relative_to_the_lowest_isomer_listed_kj_per_mol": 20}
{"isomer": "CC[C@H](CN)CCCl", "delta_h_relative_to_the_lowest_isomer_listed_kj_per_mol": 20}
{"isomer": "NCCCCCCCl", "delta_h_relative_to_the_lowest_isomer_listed_kj_per_mol": 26}
{"isomer": "C[C@H](CCl)CN(C)C", "delta_h_relative_to_the_lowest_isomer_listed_kj_per_mol": 58}